Enthalpies of homolysis (computed, gas phase, 298.15 K, some bonds left out, ±1.8 kJ/mol)

NC[SiH2]OCCO

| bond | radicals formed | enthalpy of homolysis (kJ/mol) |
| --- | --- | --- |
| O-Si | NC[SiH2] + [O]CCO | 502 |
| O-H | NC[SiH2]OCC[O] + [H] | 464 |
| C-O | [CH2]CO[SiH2]CN + [OH] | 423 |
| N-H | [NH]C[SiH2]OCCO + [H] | 412 |
| C-H | NC[SiH2]O[CH]CO + [H] | 409 |
| C-O | NC[SiH2][O] + [CH2]CO | 406 |
| C-H | NC[SiH2]OC[CH]O + [H] | 395 |
| Si-H | NC[SiH]OCCO + [H] | 392 |
| C-C | [CH2]O[SiH2]CN + [CH2]O | 375 |
| C-H | N[CH][SiH2]OCCO + [H] | 368 |
| C-N | [NH2] + [CH2][SiH2]OCCO | 351 |
| C-Si | [CH2]N + OCCO[SiH2] | 349 |

CN=CS

| bond | radicals formed | enthalpy of homolysis (kJ/mol) |
| --- | --- | --- |
| C-H | CN=[C]S + [H] | 395 |
| C-H | [CH2]N=CS + [H] | 367 |
| C-S | [CH]=NC + [SH] | 321 |
| C-N | [CH3] + [N]=CS | 315 |

CCOC(=O)NCN

| bond | radicals formed | enthalpy of homolysis (kJ/mol) |
| --- | --- | --- |
| N-H | CCOC(=O)[N]CN + [H] | 455 |
| C-H | [CH2]COC(=O)NCN + [H] | 430 |
| N-H | CCOC(=O)NC[NH] + [H] | 429 |
| C-N | CCO[C]=O + [NH]CN | 426 |
| C-O | CC[O] + NCN[C]=O | 417 |
| C-H | C[CH]OC(=O)NCN + [H] | 409 |
| C-H | CCOC(=O)N[CH]N + [H] | 395 |
| C-N | CCOC([NH])=O + [CH2]N | 388 |
| C-C | [CH3] + [CH2]OC(=O)NCN | 377 |
| C-O | [CH2]C + NCNC([O])=O | 376 |
| C-N | [CH2]NC(=O)OCC + [NH2] | 349 |

OCCC(O)=S

| bond | radicals formed | enthalpy of homolysis (kJ/mol) |
| --- | --- | --- |
| O-H | [O]CCC(O)=S + [H] | 451 |
| C-O | OCC[C]=S + [OH] | 439 |
| C-O | [OH] + [CH2]CC(O)=S | 403 |
| C-H | O[CH]CC(O)=S + [H] | 401 |
| C-C | [CH2]CO + O[C]=S | 393 |
| C-H | OC[CH]C(O)=S + [H] | 377 |
| O-H | [O]C(=S)CCO + [H] | 356 |
| C-C | [CH2]O + [CH2]C(O)=S | 323 |